**Conformers (calculated, isolated molecules, atoms numbered as in the SMILES, hydrogens last, machine-learned potential, ±0.004 eV)**

C[C@@](C#N)(c1nc([C@@H](N)C=O)n(C(F)(F)F)n1)C(F)(F)F

| conformer | shape | relative energy (eV) |
| --- | --- | --- |
| 1 | C1-C2-C5-N6 -162°; N6-C7-C8-N9 -17°; C7-C8-N9-H26 40°; C7-C8-C10-O11 17°; C7-N12-C13-F14 110° | 0.000 |
| 2 | C1-C2-C5-N6 39°; N6-C7-C8-N9 -16°; C7-C8-N9-H26 40°; C7-C8-C10-O11 16°; C7-N12-C13-F14 113° | 0.038 |
| 3 | C1-C2-C5-N6 -164°; N6-C7-C8-N9 128°; C7-C8-N9-H26 -93°; C7-C8-C10-O11 -142°; C7-N12-C13-F14 88° | 0.049 |
| 4 | C1-C2-C5-N6 39°; N6-C7-C8-N9 129°; C7-C8-N9-H26 145°; C7-C8-C10-O11 -141°; C7-N12-C13-F14 -33°; hydrogen bond N9-H···O11 2.20 Å | 0.074 |

C[C@@](C#N)(c1nc([C@H](N)C=O)n(C(F)(F)F)n1)C(F)(F)F

| conformer | shape | relative energy (eV) |
| --- | --- | --- |
| 1 | C1-C2-C5-N6 -164°; N6-C7-C8-N9 15°; C7-C8-N9-H26 -40°; C7-C8-C10-O11 -15°; C7-N12-C13-F14 128° | 0.000 |
| 2 | C1-C2-C5-N6 43°; N6-C7-C8-N9 17°; C7-C8-N9-H26 77°; C7-C8-C10-O11 -14°; C7-N12-C13-F14 9° | 0.024 |
| 3 | C1-C2-C5-N6 -164°; N6-C7-C8-N9 112°; C7-C8-N9-H26 -77°; C7-C8-C10-O11 128°; C7-N12-C13-F14 -148° | 0.047 |
| 4 | C1-C2-C5-N6 -166°; N6-C7-C8-N9 -128°; C7-C8-N9-H26 -146°; C7-C8-C10-O11 141°; C7-N12-C13-F14 32°; hydrogen bond N9-H···O11 2.20 Å | 0.050 |